## Geometry and vibrations of C#CC(=O)/C(=C\C=C)c1ccccc1, C13H10O, calculated (gas phase, Å, at the energy minimum)

Frequencies (harmonic, cm-1): 32, 54, 74, 94, 128, 153, 185, 221, 259, 293, 332, 362, 383, 412, 474, 530, 619, 627, 645, 649, 670, 698, 704, 710, 774, 790, 858, 926, 936, 948, 953, 973, 989, 1006, 1018, 1028, 1052, 1103, 1138, 1174, 1203, 1212, 1287, 1309, 1322, 1353, 1371, 1453, 1482, 1532, 1616, 1628, 1652, 1666, 1704, 2151, 3143, 3146, 3177, 3181, 3191, 3199, 3209, 3214, 3246, 3458
Zero-point energy: 115.9 kcal/mol
Entropy at 298.15 K (vibrations below 60 cm^-1 counted as 60): 474.2 J/(mol K)
Rotational constants (GHz): 0.987, 0.515, 0.377

24
C#CC(=O)/C(=C\C=C)c1ccccc1
O -0.6471 -0.0783 -3.0108
H 0.4308 -0.3878 3.8438
C 1.5178 0.1982 -1.0450
H -2.9493 1.6605 2.1971
H 2.1480 0.5082 -0.2172
H -3.4952 -2.6973 -0.8090
C -0.1171 -0.0187 2.9884
H -2.0826 1.2700 -0.0717
C 0.3708 -0.2430 1.7069
C -1.5314 0.9022 0.7837
H -1.6945 0.8372 4.1673
C 3.5232 0.2215 -2.4127
C -2.7135 -2.0372 -1.0942
C -2.0197 1.1255 2.0642
C -1.3130 0.6668 3.1707
H 4.1032 0.5686 -1.5673
H 1.2884 -0.7981 1.5669
C -1.8310 -1.2819 -1.4202
C 0.2031 0.0250 -0.7772
C 2.2057 -0.0021 -2.3041
H 1.6346 -0.3275 -3.1603
H 4.0445 0.0678 -3.3455
C -0.7486 -0.4005 -1.8430
C -0.3269 0.2208 0.5892